Calculated bonds broken and formed (gas phase, 298.15 K, bond dissociation enthalpies in kcal/mol, from a machine-learned potential, ±0.5 kcal/mol)

NC(=O)C1C(=O)OCC1O + N -> NO + NC(=O)C1CCOC1=O
Broken: O-C in NC(=O)C1C(=O)OCC1O 98.3, N-H in N 107.2
Formed: O-N in NO 63.6, C-H in NC(=O)C1CCOC1=O 99.8
ΔH = 205.5 - 163.4 = 42.1 kcal/mol